Bonds broken and formed, computed (gas phase, 298.15 K, bond dissociation enthalpies in kcal/mol, ±0.4 kcal/mol)

C#CCC(F)Cc1cccs1 + Br → C#CCC(F)CBr + c1ccsc1; broken C-C in C#CCC(F)Cc1cccs1 109.5, Br-H in Br 87.2; formed C-Br in C#CCC(F)CBr 70.6, C-H in c1ccsc1 117.9; ΔH 196.7 - 188.5 = 8.2 kcal/mol

C=C(C)CCF + O → C=C(C)C(O)CF + [H][H]; broken C-H in C=C(C)CCF 87.6, O-H in O 118.6; formed C-O in C=C(C)C(O)CF 83.6, H-H in [H][H] 104.1; ΔH 206.2 - 187.7 = 18.5 kcal/mol

C=CC(C)F + Br → C=CC(F)CBr + [H][H]; broken C-H in C=CC(C)F 103.1, Br-H in Br 87.2; formed C-Br in C=CC(F)CBr 70.7, H-H in [H][H] 104.1; ΔH 190.3 - 174.8 = 15.5 kcal/mol

C=CC(F)CS + ClCl → Cl + C=CC(F)C(S)Cl; broken H-C in C=CC(F)CS 94.4, Cl-Cl in ClCl 57.8; formed H-Cl in Cl 103.0, C-Cl in C=CC(F)C(S)Cl 75.8; ΔH 152.2 - 178.8 = -26.6 kcal/mol

C=CCC(C)F + [H][H] → C=CCCF + C; broken C-C in C=CCC(C)F 92.6, H-H in [H][H] 104.1; formed C-H in C=CCCF 99.6, C-H in C 104.7; ΔH 196.7 - 204.3 = -7.6 kcal/mol